# Reaction thermochemistry, calculated (gas phase, 298.15 K, from a machine-learned potential, ±0.7 kcal/mol)

reaction: ΔH (kcal/mol)
CCCNC(=O)C(N)OC + ClCl -> CCC(Cl)NC(=O)C(N)OC + Cl: -31.7
C=C(C)C(C)N=O + C -> C=C(C)C + CCN=O: 3.2
O=c1cc(O)oc2ccccc12 + O[N+](=O)[O-] -> O=c1cc(O)oc2cccc([N+](=O)[O-])c12 + O: -20.8